Enthalpies of isomers, computed (isolated molecules, 298.15 K)

C11H18N4O (±0.03 eV)

isomer,enthalpy above the lowest of these (eV)
O=C(N[C@@H]1CCCCCNC1)c1ncc[nH]1,0.000
N[C@@H]1NCCCC[C@@H]1[C@@H](O)c1cnccn1,0.789
COc1nncnc1NC1(C)CCCCC1,0.949
C[C@@H](c1c[nH]nn1)[C@@]12CCCC[C@@H]1OCN2,1.308
c1n[nH]cc1O[C@@H]1CCC[C@@H]2CNCN[C@H]21,1.429
c1n[nH]cc1O[C@@H]1CNC[C@H]2NCCC[C@@H]21,1.467
c1nn[nH]c1CO[C@@H]1CCC[C@H]2CCN[C@@H]21,1.502
CC(C)c1nnc(/N=N/C2CCCCC2)o1,1.938

C9H17N2OPS (±0.01 eV)

isomer,enthalpy above the lowest of these (eV)
C=C[C@@]1(P(C)C)CN(/C=N/O)S[C@H]1C,0.000
C=C[C@@]1(P(C)C)CN(/C=N/O)S[C@@H]1C,0.007
C=C[C@@]1(P(C)C)CN(/C=N\O)S[C@@H]1C,0.021
C=C[C@@]1(P(C)C)CN(/C=N\O)S[C@H]1C,0.032